Conformers of C=CC[Si](C)(C)[C@H]1CC[C@H](NO)S[C@@H]2CCCCO[C@@H]21 (computed, gas phase, atoms numbered as in the SMILES, hydrogens last, from a machine-learned potential, ±0.4 kJ/mol):

| conformer | shape | ΔE (kJ/mol) |
| --- | --- | --- |
| 1 | C1-C2-C3-Si4 -112°; C2-C3-Si4-C5 -71°; C3-Si4-C7-C8 58°; C9-C10-N11-O12 -70°; C10-N11-O12-H39 121° | 0.0 |
| 2 | C1-C2-C3-Si4 -103°; C2-C3-Si4-C5 68°; C3-Si4-C7-C8 79°; C9-C10-N11-O12 -69°; C10-N11-O12-H39 123° | 2.3 |
| 3 | C1-C2-C3-Si4 104°; C2-C3-Si4-C5 -65°; C3-Si4-C7-C8 66°; C9-C10-N11-O12 156°; C10-N11-O12-H39 110° | 2.6 |
| 4 | C1-C2-C3-Si4 102°; C2-C3-Si4-C5 -62°; C3-Si4-C7-C8 -87°; C9-C10-N11-O12 57°; C10-N11-O12-H39 125° | 7.7 |
| 5 | C1-C2-C3-Si4 -100°; C2-C3-Si4-C5 66°; C3-Si4-C7-C8 -46°; C9-C10-N11-O12 58°; C10-N11-O12-H39 125° | 12.2 |